Computed positions (Å), displacements from the relaxed shape (Å), forces (kcal/mol/Å, ±0.2) and work on the way back, half of force times distance (kcal/mol), a distorted molecule. Atoms in the order of the SMILES, hydrogens last

## CC(=O)O[C@@H](S)CC1CC1

{"atoms": ["C", "C", "O", "O", "C", "S", "C", "C", "C", "C", "H", "H", "H", "H", "H", "H", "H", "H", "H", "H", "H", "H"],
 "positions": [[1.936, -0.547, 2.763], [1.502, -1.102, 1.508], [2.008, -1.916, 0.728], [0.327, -0.599, 1.034], [-0.295, -1.158, -0.122], [-0.996, -2.776, 0.186], [-1.315, -0.164, -0.43], [-0.824, 1.254, -0.79], [-0.184, 1.585, -2.141], [-1.507, 2.125, -1.82], [1.837, 0.56, 2.718], [3.014, -0.793, 3.085], [1.307, -0.862, 3.63], [0.551, -1.15, -0.845], [0.23, -3.383, 0.257], [-1.805, -0.53, -1.409], [-2.113, -0.042, 0.235], [-0.319, 1.795, 0.088], [0.685, 2.176, -2.188], [-0.153, 0.636, -2.823], [-2.306, 1.746, -2.285], [-1.516, 3.148, -1.603]],
 "displacements": [[-0.016, -0.024, -0.039], [0.014, -0.002, 0.008], [-0.062, 0.02, -0.13], [0.025, -0.026, -0.099], [-0.032, -0.064, -0.043], [-0.011, -0.041, 0.027], [0.03, -0.04, 0.076], [-0.026, 0.005, -0.005], [-0.024, 0.072, -0.021], [-0.011, 0.003, -0.033], [-0.046, -0.002, -0.062], [0.043, 0.045, 0.094], [0.006, 0.02, 0.033], [0.023, 0.016, -0.024], [0.046, -0.003, 0.035], [0.008, -0.008, 0.0], [0.0, 0.044, -0.035], [0.039, 0.043, 0.024], [-0.015, 0.011, -0.029], [-0.008, -0.064, 0.008], [0.06, 0.033, -0.007], [0.02, -0.035, -0.005]],
 "forces": [[39.3, 24.6, 67.3], [-27.1, -52.3, -118.6], [21.3, 12.9, 53.3], [-0.5, 24.0, 67.2], [56.1, 7.9, 11.2], [18.2, -11.6, -2.2], [-27.0, 32.6, -111.7], [38.1, 15.2, 33.9], [-2.7, -93.0, -22.1], [52.6, 8.6, 45.8], [1.5, -16.4, -0.1], [-38.7, 4.6, -23.7], [4.2, 2.0, -21.0], [-24.1, -11.8, -1.9], [-17.3, 5.9, -0.9], [10.4, 8.5, 29.6], [-21.8, -7.5, 34.4], [-23.8, -17.6, -32.2], [16.1, 15.7, 0.2], [-0.6, 47.2, 24.5], [-66.4, -29.0, -39.2], [-7.6, 29.4, 6.1]],
 "work": [[1.9], [0.6], [4.0], [3.6], [1.4], [-0.1], [5.3], [0.5], [3.1], [1.0], [0.0], [1.8], [0.3], [0.3], [0.4], [0.0], [0.8], [1.2], [0.0], [1.4], [2.3], [0.6]]}

Sum of the work: 30.7 kcal/mol. Energy above the relaxed shape: 30.6 kcal/mol